**Acidities, calculated (isolated molecules, 298.15 K, ±2 kJ/mol)**

**CC(=O)Nc1cncc(C(C)C)c1**

ion formed: atom | deprotonation enthalpy (kJ/mol)
CC(=O)[N-]c1cncc(C(C)C)c1: N | 1438.0
[CH2-]C(=O)Nc1cncc(C(C)C)c1: C | 1520.0

**CC(=O)Nc1cncc(C(F)(F)F)c1**

CC(=O)[N-]c1cncc(C(F)(F)F)c1: N | 1404.6
[CH2-]C(=O)Nc1cncc(C(F)(F)F)c1: C | 1493.6

**CC(=O)Nc1cncc(C(N)=O)c1**

CC(=O)[N-]c1cncc(C(N)=O)c1: N | 1408.8
CC(=O)Nc1cncc(C([NH-])=O)c1: N | 1454.8
[CH2-]C(=O)Nc1cncc(C(N)=O)c1: C | 1493.2

**CC(=O)Nc1cncc(C2CC2)c1**

CC(=O)[N-]c1cncc(C2CC2)c1: N | 1436.5
[CH2-]C(=O)Nc1cncc(C2CC2)c1: C | 1521.6

**CC(=O)Nc1cncc(C=O)c1**

CC(=O)[N-]c1cncc(C=O)c1: N | 1405.2
[CH2-]C(=O)Nc1cncc(C=O)c1: C | 1502.7

**CC(=O)Nc1cncc(CO)c1**

CC(=O)[N-]c1cncc(CO)c1: N | 1422.2
CC(=O)Nc1cncc(C[O-])c1: O | 1506.0
[CH2-]C(=O)Nc1cncc(CO)c1: C | 1506.4

**CC(=O)Nc1cncc(Cc2ccccc2)c1**

CC(=O)[N-]c1cncc(Cc2ccccc2)c1: N | 1432.1
[CH2-]C(=O)Nc1cncc(Cc2ccccc2)c1: C | 1514.4

**CC(=O)Nc1cncc(Cl)c1**

CC(=O)[N-]c1cncc(Cl)c1: N | 1414.0
[CH2-]C(=O)Nc1cncc(Cl)c1: C | 1501.4